## Reaction enthalpies from bond strengths (calculated, gas phase, 298.15 K, bond dissociation enthalpies in kJ/mol, machine-learned potential, ±3 kJ/mol)

OCCC1CC2CCCCC2N1 + water, O -> hydrogen peroxide, OO + CCC1CC2CCCCC2N1; broken O-C in OCCC1CC2CCCCC2N1 409.7, O-H in water, O 496.4; formed O-O in hydrogen peroxide, OO 209.5, C-H in CCC1CC2CCCCC2N1 422.4; ΔH 906.1 - 631.9 = 274.2 kJ/mol

OCCC1CCC(Cc2ccno2)C(F)N1 + chloromethane, CCl -> CC1CCC(Cc2ccno2)C(F)N1 + OCCCl; broken C-C in OCCC1CCC(Cc2ccno2)C(F)N1 358.2, C-Cl in chloromethane, CCl 349.7; formed C-C in CC1CCC(Cc2ccno2)C(F)N1 333.9, C-Cl in OCCCl 360.0; ΔH 707.9 - 693.9 = 14.0 kJ/mol